**Computed electron affinities of radicals (gas phase, 298.15 K, ±0.02 eV)**

radical: anion; electron affinity (eV)
- [CH2]C(=O)OC1CCCC(C(C)=O)O1: [CH2-]C(=O)OC1CCCC(C(C)=O)O1; 2.241
- [CH2]C(=O)C1CCCC(OC(C)=O)O1: [CH2-]C(=O)C1CCCC(OC(C)=O)O1; 2.005